## Isomers (calculated, isolated molecules, 298.15 K, ±0.2 kcal/mol)

### C10H10F6N2O2S2

isomer: enthalpy above the lowest of these (kcal/mol)
FC(F)(F)O[C@H]1C[C@@H](C(F)(F)F)CS[C@@H]1CSc1cnon1: 0.0
FC(F)(F)O[C@H]1C[C@H](C(F)(F)F)CS[C@@H]1CSc1cnon1: 0.6
FC(F)(F)O[C@H]1C[C@@H](C(F)(F)F)CS[C@H]1CSc1cnon1: 1.3
FC(F)(F)O[C@H]1C[C@H](C(F)(F)F)CS[C@H]1CSc1cnon1: 1.8

### C8H14N2O2S

O=[N+]([O-])[C@H]1CS[C@@H]2CNCC[C@H]2C1: 0.0
O=[N+]([O-])[C@H]1CS[C@H]2CNCC[C@@H]2C1: 0.6
O=[N+]([O-])[C@H]1CS[C@@H]2CNCC[C@@H]2C1: 1.7
O=[N+]([O-])[C@H]1CS[C@H]2CNCC[C@H]2C1: 6.7

### C8H14OSi

CC#C[C@H]1O[C@@H]1[Si](C)(C)C: 0.0
CC#C[C@H]1O[C@H]1[Si](C)(C)C: 0.2